Conformers (calculated, isolated molecules, atoms numbered as in the SMILES, hydrogens last, ±0.4 kJ/mol):

CC#CC[C@H](CO)C(F)F:

{"conformer": "1", "shape": "C3-C4-C5-C6 -62°; C4-C5-C6-O7 -62°; C5-C6-O7-H19 179°; C4-C5-C8-F9 -60°", "relative_energy_kj_per_mol": 0.00}
{"conformer": "2", "shape": "C3-C4-C5-C6 -56°; C4-C5-C6-O7 82°; C5-C6-O7-H19 -58°; C4-C5-C8-F9 -56°", "relative_energy_kj_per_mol": 1.31}
{"conformer": "3", "shape": "C3-C4-C5-C6 60°; C4-C5-C6-O7 159°; C5-C6-O7-H19 59°; C4-C5-C8-F9 179°", "relative_energy_kj_per_mol": 1.42}
{"conformer": "4", "shape": "C3-C4-C5-C6 -175°; C4-C5-C6-O7 64°; C5-C6-O7-H19 179°; C4-C5-C8-F9 67°", "relative_energy_kj_per_mol": 2.36}
{"conformer": "5", "shape": "C3-C4-C5-C6 -173°; C4-C5-C6-O7 63°; C5-C6-O7-H19 74°; C4-C5-C8-F9 -174°", "relative_energy_kj_per_mol": 3.55}

CC#CC[C@H](CO)C1CCC1:

{"conformer": "1", "shape": "C3-C4-C5-C6 62°; C4-C5-C6-O7 -75°; C5-C6-O7-H20 52°; C4-C5-C8-C9 -169°", "relative_energy_kj_per_mol": 0.00}
{"conformer": "2", "shape": "C3-C4-C5-C6 -65°; C4-C5-C6-O7 -63°; C5-C6-O7-H20 -72°; C4-C5-C8-C9 -173°", "relative_energy_kj_per_mol": 4.41}
{"conformer": "3", "shape": "C3-C4-C5-C6 -172°; C4-C5-C6-O7 62°; C5-C6-O7-H20 179°; C4-C5-C8-C9 -177°", "relative_energy_kj_per_mol": 6.61}
{"conformer": "4", "shape": "C3-C4-C5-C6 -168°; C4-C5-C6-O7 61°; C5-C6-O7-H20 66°; C4-C5-C8-C9 -175°", "relative_energy_kj_per_mol": 6.67}
{"conformer": "5", "shape": "C3-C4-C5-C6 61°; C4-C5-C6-O7 170°; C5-C6-O7-H20 175°; C4-C5-C8-C9 -61°", "relative_energy_kj_per_mol": 7.06}

CC#CC[C@H](CO)c1ccccc1:

{"conformer": "1", "shape": "C3-C4-C5-C6 -63°; C4-C5-C6-O7 176°; C5-C6-O7-H22 58°; C4-C5-C8-C9 -124°", "relative_energy_kj_per_mol": 0.00}
{"conformer": "2", "shape": "C3-C4-C5-C6 -175°; C4-C5-C6-O7 177°; C5-C6-O7-H22 57°; C4-C5-C8-C9 -121°", "relative_energy_kj_per_mol": 1.10}
{"conformer": "3", "shape": "C3-C4-C5-C6 -48°; C4-C5-C6-O7 -46°; C5-C6-O7-H22 77°; C4-C5-C8-C9 -103°", "relative_energy_kj_per_mol": 1.96}
{"conformer": "4", "shape": "C3-C4-C5-C6 58°; C4-C5-C6-O7 174°; C5-C6-O7-H22 59°; C4-C5-C8-C9 74°", "relative_energy_kj_per_mol": 2.44}
{"conformer": "5", "shape": "C3-C4-C5-C6 -172°; C4-C5-C6-O7 60°; C5-C6-O7-H22 69°; C4-C5-C8-C9 -118°", "relative_energy_kj_per_mol": 4.60}